## Computed electron affinities of radicals (gas phase, 298.15 K, ±1.8 kJ/mol)

radical	anion	electron affinity (kJ/mol)
[O]Nc1cocn1	[O-]Nc1cocn1	94.1
O[N]c1cocn1	O[N-]c1cocn1	115.7
[O]Nc1csnn1	[O-]Nc1csnn1	135.7
[O]Nc1ncon1	[O-]Nc1ncon1	141.2
O[N]c1csnn1	O[N-]c1csnn1	165.7
[O]Nc1nc(O)no1	[O-]Nc1nc(O)no1	194.4
O[N]c1ncon1	O[N-]c1ncon1	195.2
O[N]c1nc(O)no1	O[N-]c1nc(O)no1	256.7
[O]c1noc(NO)n1	[O-]c1noc(NO)n1	307.8